Calculated conformers (isolated molecules, atoms numbered as in the SMILES, hydrogens last, from a machine-learned potential, ±0.1 kcal/mol)

**CC[C@@H](N=O)c1ccc(C)cc1**

| conformer | shape | relative energy (kcal/mol) |
| --- | --- | --- |
| 1 | C1-C2-C3-N4 179°; C2-C3-N4-O5 -115°; C2-C3-C6-C7 -58° | 0.00 |
| 2 | C1-C2-C3-N4 66°; C2-C3-N4-O5 -120°; C2-C3-C6-C7 123° | 0.24 |
| 3 | C1-C2-C3-N4 68°; C2-C3-N4-O5 20°; C2-C3-C6-C7 118° | 1.16 |
| 4 | C1-C2-C3-N4 -64°; C2-C3-N4-O5 -99°; C2-C3-C6-C7 93° | 1.62 |
| 5 | C1-C2-C3-N4 -64°; C2-C3-N4-O5 -98°; C2-C3-C6-C7 93° | 1.63 |

**CCC[C@@H](COC)N=O**

| conformer | shape | relative energy (kcal/mol) |
| --- | --- | --- |
| 1 | C1-C2-C3-C4 176°; C2-C3-C4-C5 58°; C3-C4-C5-O6 52°; C4-C5-O6-C7 177°; C3-C4-N8-O9 4° | 0.00 |
| 2 | C1-C2-C3-C4 180°; C2-C3-C4-C5 164°; C3-C4-C5-O6 55°; C4-C5-O6-C7 177°; C3-C4-N8-O9 -5° | 0.36 |
| 3 | C1-C2-C3-C4 -179°; C2-C3-C4-C5 177°; C3-C4-C5-O6 178°; C4-C5-O6-C7 73°; C3-C4-N8-O9 129° | 0.41 |
| 4 | C1-C2-C3-C4 -62°; C2-C3-C4-C5 179°; C3-C4-C5-O6 -63°; C4-C5-O6-C7 -179°; C3-C4-N8-O9 114° | 0.66 |
| 5 | C1-C2-C3-C4 -175°; C2-C3-C4-C5 -51°; C3-C4-C5-O6 -54°; C4-C5-O6-C7 180°; C3-C4-N8-O9 134° | 1.11 |